**Reaction energies, computed (isolated molecules, 298.15 K, ±3 kJ/mol)**

reaction	type	ΔH (kJ/mol)	Gibbs energy of reaction (kJ/mol)
NCCC(=O)OO[N+](=O)[O-] + ClCl ⇌ NCC(Cl)C(=O)OO[N+](=O)[O-] + Cl	chlorination of a saturated carbon	-103.6	-100.9
NCCC(=O)OO[N+](=O)[O-] + ClCl ⇌ NC(Cl)CC(=O)OO[N+](=O)[O-] + Cl	chlorination of a saturated carbon	-140.9	-136.1
NCCC(=O)OO[N+](=O)[O-] + C ⇌ CC(=O)OO[N+](=O)[O-] + CCN	exchange of groups with methane	16.0	4.2
NCCC(=O)OO[N+](=O)[O-] + C ⇌ CCC(=O)OO[N+](=O)[O-] + CN	exchange of groups with methane	22.5	12.3